**Geometry (computed, isolated molecules, Å, at the energy minimum)**

CS(=O)(=O)c1ccccc1C(=O)O, C8H8O4S

Rotational constants (GHz): 0.943, 0.763, 0.488

21
C8H8O4S
H 2.144 -1.449 0.906
H -1.487 0.678 2.116
H 1.136 -1.475 2.400
S 1.213 0.648 1.407
C 1.116 -0.212 -1.656
C -2.584 0.042 -1.030
O 0.754 1.255 2.623
C -0.170 0.033 -0.939
O 1.953 -1.005 -1.312
H 2.756 -0.723 2.428
O 2.139 1.338 0.561
H 2.043 0.267 -3.197
C -0.236 0.296 0.434
H -3.494 -0.052 -1.605
C -1.353 -0.075 -1.665
H -1.301 -0.256 -2.729
C 1.877 -0.931 1.821
O 1.199 0.502 -2.789
C -2.643 0.291 0.334
C -1.467 0.432 1.064
H -3.597 0.396 0.829

CC(C)c1cc(/N=C/c2cnncc2C(F)(F)F)nnn1, C12H11F3N6

Rotational constants (GHz): 0.685, 0.128, 0.115

32
C12H11F3N6
H -0.776 -2.027 -0.248
C -0.737 4.876 1.170
C -0.225 0.313 0.444
N -2.384 1.068 0.637
N 2.912 -5.184 0.403
H 2.719 -2.033 1.186
F -0.624 -5.851 -1.404
C 0.787 -4.323 -0.310
H -0.849 5.588 -1.479
H 0.701 4.099 -0.223
H -1.805 4.807 1.367
N -1.519 0.068 0.664
C -0.705 2.591 0.191
H 1.521 -6.340 -0.539
C 2.391 -2.977 0.777
N 0.680 -0.760 0.490
C 1.725 -5.345 -0.172
F -1.555 -4.374 -0.146
N -2.003 2.304 0.399
C -1.104 4.544 -1.298
C -0.376 4.038 -0.054
C 1.125 -3.074 0.184
H -0.481 5.920 0.994
H -2.180 4.467 -1.158
C 0.249 1.592 0.213
H -0.201 4.537 2.057
C 0.241 -1.900 0.115
N 3.247 -3.985 0.883
H -0.831 3.967 -2.181
C -0.534 -4.593 -0.980
F -0.709 -3.796 -2.040
H 1.300 1.782 0.057

F[C@@H]1C[C@@H]2S[C@@H](OCc3cccc4cnoc34)CC[C@@H]12, C15H16FNO2S

Rotational constants (GHz): 0.547, 0.203, 0.170

36
C15H16FNO2S
H 2.415 -5.043 0.326
H 1.041 -5.285 -1.722
C -1.395 2.467 1.112
N 2.634 -1.004 1.522
O -0.840 -0.191 -1.126
H -0.334 1.961 2.975
C 1.196 -4.310 -1.285
H 0.891 0.071 -2.209
O 1.825 -0.668 0.424
C -2.378 1.351 0.870
C -0.036 2.256 0.445
C 0.134 -0.697 -2.024
C 0.755 -1.903 -1.398
C 0.560 3.266 1.441
H -1.798 3.413 0.733
H -1.973 0.403 1.227
C 1.533 -1.806 -0.242
C -0.597 2.825 2.364
C 2.126 -2.894 0.381
H 0.393 4.293 1.122
H 3.402 -2.755 2.257
C 0.603 -3.187 -1.895
S -0.096 2.406 -1.341
C -2.611 1.285 -0.648
H -3.332 1.520 1.371
C 1.962 -4.182 -0.143
C -1.354 1.070 -1.491
H 0.006 -3.328 -2.787
H -0.335 -0.965 -2.976
H -3.290 0.464 -0.885
H 1.583 3.122 1.775
H 0.342 1.261 0.678
F -1.134 3.786 3.194
C 2.803 -2.294 1.489
H -3.080 2.212 -0.982
H -1.622 1.078 -2.553

NC(=O)[C@@H]1CCC=C1Cl, C6H8ClNO

Rotational constants (GHz): 1.678, 1.413, 0.866

17
C6H8ClNO
H 2.389 -0.697 -1.578
C 0.570 0.495 -1.267
C 0.713 -0.054 1.023
N -2.357 0.452 1.104
H 0.920 -1.659 -1.468
O -1.974 -0.588 -0.868
C -0.168 0.710 0.063
C 1.425 -0.774 -1.076
H 1.223 1.348 -1.443
H -3.222 -0.051 1.205
C 1.569 -0.874 0.417
H 2.249 -1.537 0.929
Cl 0.538 0.127 2.730
H -0.238 1.761 0.345
H -1.931 0.819 1.935
C -1.577 0.114 0.040
H -0.129 0.406 -2.093

CSc1c(C#C/C(=N/O)C(F)F)coc1N, C9H8F2N2O2S

Rotational constants (GHz): 0.899, 0.236, 0.197

24
C9H8F2N2O2S
C -0.146 1.653 -0.618
H 0.865 -3.416 2.995
S 1.232 -2.084 0.416
F 1.811 1.559 -3.004
H -0.837 -3.156 -0.218
H -0.538 -1.666 -1.162
H -0.587 5.023 -3.040
N -0.429 3.583 -1.888
C -0.089 -2.555 -0.727
O -0.267 4.127 -3.160
C -0.759 0.413 2.741
H 0.471 -2.741 4.477
H 0.379 -3.141 -1.515
H -1.262 1.266 3.152
C 0.458 1.597 -3.055
C 0.043 -1.619 2.869
O -0.606 -0.664 3.573
C -0.212 0.147 1.527
C 0.328 -1.197 1.606
C -0.183 0.982 0.388
N 0.226 -2.823 3.503
H 0.155 2.045 -3.994
C -0.066 2.349 -1.851
F 0.013 0.319 -3.014